Computed bond strengths (isolated molecules, 298.15 K, machine-learned potential, ±0.02 eV)

CC(C)(C)C1CC1C#N

bond	radicals formed	bond dissociation enthalpy (eV)
C-C	methyl radical ([CH3]) + C[C](C)C1CC1C#N	3.701
C-C	tert-butyl radical (C[C](C)C) + N#CC1[CH]C1	4.195
C-C	CC(C)(C)C1[CH]C1 + [C]#N	5.647
C-H	[CH2]C(C)(C)C1CC1C#N + hydrogen atom ([H])	4.411
C-H	CC(C)(C)[C]1CC1C#N + hydrogen atom ([H])	4.600
C-H	CC(C)(C)C1[CH]C1C#N + hydrogen atom ([H])	4.734
C-H	CC(C)(C)C1C[C]1C#N + hydrogen atom ([H])	4.440

CC(C)(C)C1CC1c1ccco1

bond	radicals formed	bond dissociation enthalpy (eV)
C-C	methyl radical ([CH3]) + C[C](C)C1CC1c1ccco1	3.676
C-C	tert-butyl radical (C[C](C)C) + [CH]1CC1c1ccco1	4.124
C-C	CC(C)(C)C1[CH]C1 + [c]1ccco1	5.263
C-H	[CH2]C(C)(C)C1CC1c1ccco1 + hydrogen atom ([H])	4.448
C-H	CC(C)(C)[C]1CC1c1ccco1 + hydrogen atom ([H])	4.597
C-H	CC(C)(C)C1[CH]C1c1ccco1 + hydrogen atom ([H])	4.699
C-H	CC(C)(C)C1C[C]1c1ccco1 + hydrogen atom ([H])	4.106
C-H	CC(C)(C)C1CC1c1[c]cco1 + hydrogen atom ([H])	5.194
C-H	CC(C)(C)C1CC1c1c[c]co1 + hydrogen atom ([H])	5.187
C-H	CC(C)(C)C1CC1c1cc[c]o1 + hydrogen atom ([H])	5.182